Car of single atoms of B and N, B17N9, computed

Start (Å):
B (-5.29, 0.06, 0.00); N (-3.71, 0.00, -0.03); N (-2.12, 0.07, -0.02); N (-0.64, 0.06, 0.01); B (0.88, 0.09, 0.03); B (2.41, -0.01, 0.02); N (3.97, 0.01, 0.04); B (5.24, 0.29, 0.01); B (5.25, 1.78, 0.15); B (3.92, 2.20, -0.05); N (2.51, 2.35, 0.09); B (1.77, 3.66, 0.02); B (0.51, 4.34, 0.07); N (-0.89, 4.29, -0.05); N (-2.37, 3.90, -0.01); B (-2.93, 2.54, 0.10); B (-4.28, 2.14, -0.02); N (-5.27, 1.64, 0.06); N (-1.68, -1.57, -0.03); B (-4.59, -1.57, -0.07); B (-3.79, -2.88, -0.03); B (-2.33, -2.97, -0.01); B (4.69, -1.50, -0.06); B (1.69, -1.70, 0.00); B (2.43, -2.73, 0.03); B (3.88, -2.83, -0.11)

Relaxed: B17N9
Energy released: 31.3 eV, ±2%

---

Ladder of single atoms of Br and K, K8Br8

Start (Å):
K -0.07 2.92 0.03
Br 0.04 5.92 0.06
K 0.04 8.90 0.00
Br -0.13 11.86 -0.00
K 0.05 14.94 -0.08
Br -0.14 17.84 -0.04
K 6.23 -0.07 0.15
Br 6.11 2.81 0.03
K 6.15 5.92 -0.02
Br 6.25 8.85 -0.09
K 6.29 11.79 -0.00
Br 6.16 14.76 0.10
K 6.17 17.70 0.09
Br 3.09 3.27 0.15
K 3.12 9.32 0.05
Br 3.31 15.15 -0.15

Relaxed: K8Br8
Energy released: 758 kJ/mol, ±2%

Relaxed positions (Å):
K (2.06, 5.77, 0.14); Br (-0.52, 7.45, -0.03); K (-2.86, 9.37, -0.09); Br (-1.26, 11.90, -0.11); K (0.56, 14.50, -0.08); Br (2.30, 16.95, 0.22); K (6.68, 1.77, 0.04); Br (8.66, 3.98, -0.09); K (6.34, 5.94, -0.01); Br (4.10, 8.20, 0.02); K (5.71, 11.03, 0.04); Br (7.39, 13.49, 0.29); K (4.88, 15.29, 0.16); Br (4.22, 3.58, 0.13); K (1.36, 10.05, -0.13); Br (3.07, 12.62, -0.24)

Heated to 2200 K, 1.5 ps at each temperature: K7Br7 and KBr

---

Pair of linked rings of single atoms of H and N, H12N12

Start (Å):
N 2.04 0.02 0.06
H 1.58 1.03 0.05
N 0.82 1.50 0.13
H -0.03 1.91 -0.04
N -0.98 1.67 0.07
H -1.58 0.87 0.04
N -1.83 0.05 -0.07
H -1.65 -0.94 -0.07
N -1.00 -1.75 0.03
H 0.04 -1.90 -0.08
N 0.95 -1.54 0.04
H 1.59 -0.89 -0.02
N 3.88 0.11 -0.08
H 3.53 0.09 0.97
N 2.87 0.11 1.55
H 2.01 0.03 1.86
N 0.97 0.00 1.69
H 0.21 -0.03 0.90
N 0.06 -0.01 0.12
H 0.47 0.01 -0.90
N 0.93 0.04 -1.64
H 1.98 0.02 -1.90
N 2.91 0.07 -1.55
H 3.48 0.09 -0.92

Relaxed: H5N4, H2N2, H2N, N2 (nitrogen) and 3 HN
Energy released: 67.1 eV, ±2%

Relaxed positions (Å):
N 3.92 0.88 1.98
H 1.70 0.97 0.33
N 0.70 0.75 0.32
H -1.85 1.03 -1.68
N -2.71 1.33 -2.18
H -4.44 0.78 -2.44
N -3.59 0.48 -1.95
H -2.91 -1.16 -0.69
N -2.21 -1.59 -0.06
H 1.15 -2.22 1.15
N 0.94 -1.55 0.42
H 0.21 -1.95 -0.17
N 6.47 0.17 -0.63
H 7.34 0.33 -0.09
N 5.00 0.87 2.17
H 1.28 -0.12 3.17
N 1.77 -0.11 4.08
H -0.60 -0.45 1.10
N 0.42 -0.39 1.09
H 0.63 1.53 -1.38
N 0.09 0.83 -0.86
H 2.69 -0.50 -1.08
N 3.14 0.42 -1.11
H 4.13 0.23 -1.28

Heated to 2200 K, 1.5 ps at each temperature: H3N2, H3N (ammonia), H2N2, 2 N2, 3 HN and H

---

Spiral of single atoms of C, Cl and Mg, C10Cl10Mg9

Start (Å):
C (-0.47, 1.14, 0.08); Cl (-1.91, -0.02, -0.03); Mg (-1.53, -2.02, -0.04); C (0.22, -3.03, 0.04); Cl (2.15, -2.49, -0.10); Mg (3.50, -1.26, 0.00); C (4.05, 0.83, -0.11); Cl (3.38, 2.80, 0.02); Mg (1.97, 4.32, -0.00); C (0.08, 4.98, -0.03); Cl (-1.88, 4.90, 0.03); Mg (-3.65, 3.82, -0.13); C (-5.10, 2.25, 0.01); Cl (-5.75, 0.47, -0.01); Mg (-5.88, -1.53, 0.03); C (-5.18, -3.47, -0.01); Cl (-4.04, -5.16, -0.01); Mg (-2.23, -6.18, 0.02); C (-0.32, -6.83, 0.09); Cl (1.77, -6.80, 0.02); Mg (3.55, -6.29, 0.08); C (5.34, -4.98, -0.01); Cl (6.72, -3.48, 0.06); Mg (7.52, -1.62, 0.03); C (7.78, 0.44, -0.11); Cl (7.77, 2.38, -0.04); Mg (7.01, 4.33, -0.09); C (5.89, 5.91, 0.01); Cl (4.49, 7.40, -0.01)

Relaxed: C10Cl10Mg9
Energy released: 44.5 eV, ±2%

---

Spring of single atoms of O, O25

Start (Å):
O (2.19, 0.05, -0.02); O (1.70, 1.30, 0.28); O (0.66, 2.12, 0.62); O (-0.70, 2.08, 0.87); O (-1.93, 1.23, 1.14); O (-2.11, -0.14, 1.45); O (-1.47, -1.51, 1.74); O (-0.39, -2.22, 2.06); O (0.98, -1.86, 2.36); O (1.82, -0.89, 2.64); O (2.14, 0.39, 2.89); O (1.43, 1.52, 3.09); O (0.18, 2.14, 3.46); O (-1.16, 2.05, 3.84); O (-1.92, 0.95, 4.08); O (-2.04, -0.49, 4.36); O (-1.26, -1.64, 4.73); O (-0.18, -2.23, 4.96); O (1.20, -1.70, 5.22); O (1.90, -0.62, 5.63); O (2.03, 0.63, 5.89); O (1.25, 1.89, 6.20); O (-0.20, 2.16, 6.33); O (-1.47, 1.66, 6.66); O (-2.16, 0.48, 7.05)

Relaxed: O3 and 11 O2 (oxygen)
Energy released: 3926 kJ/mol, ±2%

---

Stick-man of single atoms of Br and K, K6Br12

Start (Å):
K 1.61 2.74 0.12
K -1.57 2.81 -0.02
Br -3.14 -0.01 0.04
Br -1.64 -2.77 -0.03
Br 1.58 -2.69 -0.03
K -0.13 -6.25 0.02
Br 0.02 -9.47 -0.06
K 0.01 -12.67 0.02
Br -7.32 -0.41 -0.02
Br -5.06 -2.36 -0.09
K 4.82 -5.34 0.04
Br 7.51 -4.60 0.09
Br -5.44 -21.14 0.07
Br -3.76 -18.75 0.12
Br -2.15 -16.26 -0.03
Br 2.24 -16.22 0.00
Br 3.77 -18.74 0.04
K 5.29 -21.13 -0.05

Relaxed: K6Br12
Energy released: 300 kcal/mol, ±2%

Relaxed positions (Å):
K (1.97, -3.38, -0.07); K (-2.30, -4.68, -1.36); Br (-0.70, -2.24, -0.99); Br (0.47, -6.07, 1.54); Br (0.09, -6.87, -1.14); K (-0.86, -9.07, 1.15); Br (2.05, -10.18, 2.13); K (0.91, -13.23, 1.49); Br (-4.83, -6.16, 1.58); Br (-2.51, -6.07, 1.69); K (3.15, -7.81, 0.05); Br (4.43, -5.13, -0.22); Br (-2.79, -10.74, -2.91); Br (-2.49, -11.36, -0.52); Br (-2.01, -11.91, 2.00); Br (1.52, -10.62, -0.60); Br (0.80, -14.96, -0.96); K (-0.27, -12.73, -2.62)

Heated to 2200 K, 1.5 ps at each temperature: K6Br10 and Br2